**Bond dissociation enthalpy by substituent (calculated, isolated molecules, 298.15 K, ±0.02 eV)**

substituent: molecule | product | bond dissociation enthalpy (eV)
trimethylsilyl: C[Si](C)(C)C(O)CCF | C[Si](C)(C)C(O)[CH]CF + [H] | 4.232
H: OCCCF | OC[CH]CF + [H] | 4.376
tert-butyl: CC(C)(C)C(O)CCF | CC(C)(C)C(O)[CH]CF + [H] | 4.399
4-chlorophenyl: OC(CCF)c1ccc(Cl)cc1 | OC([CH]CF)c1ccc(Cl)cc1 + [H] | 4.406
cyanomethyl: N#CCC(O)CCF | N#CCC(O)[CH]CF + [H] | 4.409
methoxy: COC(O)CCF | COC(O)[CH]CF + [H] | 4.426
vinyl: C=CC(O)CCF | C=CC(O)[CH]CF + [H] | 4.428
hydroxy: OC(O)CCF | OC(O)[CH]CF + [H] | 4.430
phenoxy: OC(CCF)Oc1ccccc1 | OC([CH]CF)Oc1ccccc1 + [H] | 4.433
fluoro: OC(F)CCF | OC(F)[CH]CF + [H] | 4.441

vinyl: C=CCNC(=O)NCNC(C)=O | [CH2]C=C + CC(=O)NCNC([NH])=O | 3.346
formyl: CC(=O)NCNC(=O)NCC=O | CC(=O)NCNC([NH])=O + [CH2]C=O | 3.721
methylthio: CSCNC(=O)NCNC(C)=O | [CH2]SC + CC(=O)NCNC([NH])=O | 3.722
mercapto: CC(=O)NCNC(=O)NCS | CC(=O)NCNC([NH])=O + [CH2]S | 3.762
acetyl: CC(=O)CNC(=O)NCNC(C)=O | [CH2]C(C)=O + CC(=O)NCNC([NH])=O | 3.801
methoxycarbonyl: COC(=O)CNC(=O)NCNC(C)=O | [CH2]C(=O)OC + CC(=O)NCNC([NH])=O | 3.836
amino: CC(=O)NCNC(=O)NCN | CC(=O)NCNC([NH])=O + [CH2]N | 3.862
cyclopropyl: CC(=O)NCNC(=O)NCC1CC1 | CC(=O)NCNC([NH])=O + [CH2]C1CC1 | 3.898
carbamoyl: CC(=O)NCNC(=O)NCC(N)=O | CC(=O)NCNC([NH])=O + [CH2]C(N)=O | 3.926
acetamido: CC(=O)NCNC(=O)NCNC(C)=O | [CH2]NC(C)=O + CC(=O)NCNC([NH])=O | 3.941
isopropyl: CC(=O)NCNC(=O)NCC(C)C | CC(=O)NCNC([NH])=O + [CH2]C(C)C | 4.025
bromo: CC(=O)NCNC(=O)NCBr | CC(=O)NCNC([NH])=O + [CH2]Br | 4.034
trifluoromethyl: CC(=O)NCNC(=O)NCC(F)(F)F | CC(=O)NCNC([NH])=O + [CH2]C(F)(F)F | 4.055
tert-butyl: CC(=O)NCNC(=O)NCC(C)(C)C | CC(=O)NCNC([NH])=O + [CH2]C(C)(C)C | 4.068
nitro: CC(=O)NCNC(=O)NC[N+](=O)[O-] | CC(=O)NCNC([NH])=O + [CH2][N+](=O)[O-] | 4.083
benzyl: CC(=O)NCNC(=O)NCCc1ccccc1 | CC(=O)NCNC([NH])=O + [CH2]Cc1ccccc1 | 4.097
hydroxymethyl: CC(=O)NCNC(=O)NCCO | CC(=O)NCNC([NH])=O + [CH2]CO | 4.100
acetoxy: CC(=O)NCNC(=O)NCOC(C)=O | CC(=O)NCNC([NH])=O + [CH2]OC(C)=O | 4.177
methylsulfonyl: CC(=O)NCNC(=O)NCS(C)(=O)=O | CC(=O)NCNC([NH])=O + [CH2]S(C)(=O)=O | 4.219
fluoro: CC(=O)NCNC(=O)NCF | CC(=O)NCNC([NH])=O + [CH2]F | 4.253

tert-butyl: CC(C)(C)c1ncccc1O | CC(C)(C)c1n[c]ccc1O + [H] | 4.668
vinyl: C=Cc1ncccc1O | C=Cc1n[c]ccc1O + [H] | 4.672
hydroxymethyl: OCc1ncccc1O | OCc1n[c]ccc1O + [H] | 4.675
isopropyl: CC(C)c1ncccc1O | CC(C)c1n[c]ccc1O + [H] | 4.683
phenyl: Oc1cccnc1-c1ccccc1 | Oc1cc[c]nc1-c1ccccc1 + [H] | 4.689
ethyl: CCc1ncccc1O | CCc1n[c]ccc1O + [H] | 4.693
benzyl: Oc1cccnc1Cc1ccccc1 | Oc1cc[c]nc1Cc1ccccc1 + [H] | 4.697
methyl: Cc1ncccc1O | Cc1n[c]ccc1O + [H] | 4.698
aminomethyl: NCc1ncccc1O | NCc1n[c]ccc1O + [H] | 4.702
H: Oc1cccnc1 (3-hydroxypyridine) | Oc1cc[c]nc1 + [H] | 4.704
amino: Nc1ncccc1O | Nc1n[c]ccc1O + [H] | 4.713
formyl: O=Cc1ncccc1O | O=Cc1n[c]ccc1O + [H] | 4.717
methylthio: CSc1ncccc1O | CSc1n[c]ccc1O + [H] | 4.717
trifluoromethyl: Oc1cccnc1C(F)(F)F | Oc1cc[c]nc1C(F)(F)F + [H] | 4.725
carbamoyl: NC(=O)c1ncccc1O | NC(=O)c1n[c]ccc1O + [H] | 4.728
cyano: N#Cc1ncccc1O | N#Cc1n[c]ccc1O + [H] | 4.737
nitro: O=[N+]([O-])c1ncccc1O | O=[N+]([O-])c1n[c]ccc1O + [H] | 4.748
bromo: Oc1cccnc1Br | Oc1cc[c]nc1Br + [H] | 4.755
methoxy: COc1ncccc1O | COc1n[c]ccc1O + [H] | 4.755
hydroxy: Oc1cccnc1O | Oc1cc[c]nc1O + [H] | 4.774